# Enthalpies of homolysis, computed (isolated molecules, 298.15 K, some bonds left out, machine-learned potential, ±0.5 kcal/mol)

## CN(C)c1cc2cccc(C#N)c2[nH]1

| bond | radicals formed | enthalpy of homolysis (kcal/mol) |
| --- | --- | --- |
| C-C | CN(C)c1cc2ccc[c]c2[nH]1 + [C]#N | 137.3 |
| C-H | CN(C)c1[c]c2cccc(C#N)c2[nH]1 + [H] (hydrogen atom) | 120.4 |
| C-H | CN(C)c1cc2cc[c]c(C#N)c2[nH]1 + [H] (hydrogen atom) | 114.8 |
| C-H | CN(C)c1cc2c[c]cc(C#N)c2[nH]1 + [H] (hydrogen atom) | 113.4 |
| C-H | CN(C)c1cc2[c]ccc(C#N)c2[nH]1 + [H] (hydrogen atom) | 113.2 |
| C-N | C[N]C + N#Cc1cccc2c[c][nH]c12 | 103.9 |
| C-H | [CH2]N(C)c1cc2cccc(C#N)c2[nH]1 + [H] (hydrogen atom) | 92.8 |
| N-H | CN(C)C1=Cc2cccc(C#N)c2[N]1 + [H] (hydrogen atom) | 83.4 |
| C-N | [CH3] (methyl radical) + C[N]c1cc2cccc(C#N)c2[nH]1 | 63.8 |

## CC(C)(C)c1nnns1

| bond | radicals formed | enthalpy of homolysis (kcal/mol) |
| --- | --- | --- |
| C-C | C[C](C)C (tert-butyl radical) + [c]1nnns1 | 106.4 |
| C-H | [CH2]C(C)(C)c1nnns1 + [H] (hydrogen atom) | 102.8 |
| C-C | [CH3] (methyl radical) + C[C](C)c1nnns1 | 75.2 |

## C=Cc1cccc(OC)c1

| bond | radicals formed | enthalpy of homolysis (kcal/mol) |
| --- | --- | --- |
| C-C | [CH]=C (vinyl radical) + COc1c[c]ccc1 | 115.7 |
| C-H | C=Cc1[c]ccc(OC)c1 + [H] (hydrogen atom) | 113.3 |
| C-H | C=Cc1cc[c]c(OC)c1 + [H] (hydrogen atom) | 113.0 |
| C-H | C=Cc1c[c]cc(OC)c1 + [H] (hydrogen atom) | 112.5 |
| C-H | C=Cc1[c]c(OC)ccc1 + [H] (hydrogen atom) | 112.2 |
| C-H | [CH]=Cc1cccc(OC)c1 + [H] (hydrogen atom) | 110.8 |
| C-H | C=[C]c1cccc(OC)c1 + [H] (hydrogen atom) | 103.2 |
| C-O | C=Cc1c[c]ccc1 + C[O] (methoxy radical) | 101.8 |
| C-H | [CH2]Oc1cccc(C=C)c1 + [H] (hydrogen atom) | 97.6 |
| C-O | C=Cc1cccc([O])c1 + [CH3] (methyl radical) | 65.5 |

## CN(C)NC(C(=O)O)C(F)F

| bond | radicals formed | enthalpy of homolysis (kcal/mol) |
| --- | --- | --- |
| C-F | CN(C)NC([CH]F)C(=O)O + [F] (fluorine atom) | 120.3 |
| C-O | CN(C)NC([C]=O)C(F)F + [OH] (hydroxyl radical) | 111.0 |
| C-H | CN(C)NC([C](F)F)C(=O)O + [H] (hydrogen atom) | 104.5 |
| O-H | CN(C)NC(C([O])=O)C(F)F + [H] (hydrogen atom) | 97.7 |
| C-H | [CH2]N(C)NC(C(=O)O)C(F)F + [H] (hydrogen atom) | 95.6 |
| C-C | CN(C)N[CH]C(F)F + O=[C]O | 82.6 |
| C-H | CN(C)N[C](C(=O)O)C(F)F + [H] (hydrogen atom) | 82.1 |
| N-H | CN(C)[N]C(C(=O)O)C(F)F + [H] (hydrogen atom) | 81.6 |
| C-C | CN(C)N[CH]C(=O)O + F[CH]F | 73.9 |
| C-N | [CH3] (methyl radical) + C[N]NC(C(=O)O)C(F)F | 64.4 |
| N-N | C[N]C + [NH]C(C(=O)O)C(F)F | 62.8 |
| C-N | CN(C)[NH] + O=C(O)[CH]C(F)F | 62.4 |

## O=CC(=O)Br

| bond | radicals formed | enthalpy of homolysis (kcal/mol) |
| --- | --- | --- |
| C-H | O=[C]C(=O)Br + [H] (hydrogen atom) | 88.6 |
| C-Br | O=[C]C=O + [Br] (bromine atom) | 64.4 |

## NC(=O)N1CCC(Br)CC1

| bond | radicals formed | enthalpy of homolysis (kcal/mol) |
| --- | --- | --- |
| N-H | [NH]C(=O)N1CCC(Br)CC1 + [H] (hydrogen atom) | 106.7 |
| C-H | NC(=O)N1CC[C](Br)CC1 + [H] (hydrogen atom) | 97.8 |
| C-H | NC(=O)N1C[CH]C(Br)CC1 + [H] (hydrogen atom) | 97.7 |
| C-H | NC(=O)N1[CH]CC(Br)CC1 + [H] (hydrogen atom) | 95.2 |
| C-N | [NH2] (amino radical) + O=[C]N1CCC(Br)CC1 | 94.9 |
| C-N | N[C]=O + BrC1CC[N]CC1 | 89.8 |
| C-Br | NC(=O)N1CC[CH]CC1 + [Br] (bromine atom) | 71.8 |